**Reaction energies, computed (gas phase, 298.15 K, from a machine-learned potential, ±3 kJ/mol)**

reaction	heat of reaction (kJ/mol)
O=C(CCc1ccccc1)NCCO → O=CCNC(=O)CCc1ccccc1 + [H][H]	83
O=C(CCc1ccccc1)NCCO + C → CCNC(=O)CCc1ccccc1 + CO	36
O=C(CCc1ccccc1)NCCO + ClCl → O=C(CCc1ccccc1)NC(Cl)CO + Cl	-121
O=C(CCc1ccccc1)NCCO + O[N+](=O)[O-] → O=C(CCc1ccc([N+](=O)[O-])cc1)NCCO + O	-122
O=C(CCc1ccccc1)NCS + O[N+](=O)[O-] → O=C(CCc1cccc([N+](=O)[O-])c1)NCS + O	-126
O=C(CCc1ccccc1)NCS + O[N+](=O)[O-] → O=C(CCc1ccccc1[N+](=O)[O-])NCS + O	-117
O=C(CCc1ccccc1)NCS + C → CCC(=O)NCS + Cc1ccccc1	17
O=C(CCc1ccccc1)NCS + ClCl → O=C(CCc1ccccc1Cl)NCS + Cl	-128